**Bonds broken and formed, calculated (isolated molecules, 298.15 K, bond dissociation enthalpies in kcal/mol, ±0.5 kcal/mol)**

O=[N+]([O-])CC1CCCC1 + methane, C -> ethylcyclopentane, CCC1CCCC1 + O=[NH+][O-]: ΔH 7.6 kcal/mol
  broken: C-N in O=[N+]([O-])CC1CCCC1 62.4, C-H in methane, C 104.7
  formed: C-C in ethylcyclopentane, CCC1CCCC1 89.1, N-H in O=[NH+][O-] 70.4

C=Cc1cscc1OC + hydrogen, [H][H] -> methanol, CO + C=Cc1ccsc1: ΔH -13.5 kcal/mol
  broken: O-C in C=Cc1cscc1OC 102.2, H-H in hydrogen, [H][H] 104.1
  formed: O-H in methanol, CO 104.7, C-H in C=Cc1ccsc1 115.1

CSC(=O)C[SiH3] + hydrogen bromide, Br -> [SiH3]CBr + CSC=O: ΔH 13.5 kcal/mol
  broken: C-C in CSC(=O)C[SiH3] 82.0, Br-H in hydrogen bromide, Br 87.2
  formed: C-Br in [SiH3]CBr 67.4, C-H in CSC=O 88.3

C#CCC=CCO + hydrogen fluoride, F -> C#CCC=CCF + water, O: ΔH -0.6 kcal/mol
  broken: C-O in C#CCC=CCO 79.5, F-H in hydrogen fluoride, F 136.3
  formed: C-F in C#CCC=CCF 97.8, O-H in water, O 118.6

NC=CS + hydrogen sulfide, S -> NC(S)=CS + hydrogen, [H][H]: ΔH 10.4 kcal/mol
  broken: C-H in NC=CS 108.4, S-H in hydrogen sulfide, S 90.9
  formed: C-S in NC(S)=CS 84.8, H-H in hydrogen, [H][H] 104.1

CC(N)CS(C)(=O)=O + chloromethane, CCl -> methane, C + CS(=O)(=O)CC(N)CCl: ΔH -3.9 kcal/mol
  broken: H-C in CC(N)CS(C)(=O)=O 103.2, C-Cl in chloromethane, CCl 83.6
  formed: H-C in methane, C 104.7, C-Cl in CS(=O)(=O)CC(N)CCl 86.0

NCCCCC(F)(F)F + chlorine, ClCl -> NC(Cl)CCCC(F)(F)F + hydrogen chloride, Cl: ΔH -36.3 kcal/mol
  broken: C-H in NCCCCC(F)(F)F 91.7, Cl-Cl in chlorine, ClCl 57.8
  formed: C-Cl in NC(Cl)CCCC(F)(F)F 82.8, H-Cl in hydrogen chloride, Cl 103.0